Calculated conformers (isolated molecules, atoms numbered as in the SMILES, hydrogens last, ±0.1 kcal/mol)

**CC(C)[C@@H]1CC[C@@H](CN)CN[C@H]2C[C@@H](Oc3nnc[nH]3)C[C@H]21**

conformer: shape, energy above the lowest (kcal/mol)
1: C1-C2-C4-C5 58°; C6-C7-C8-N9 -70°; C7-C8-N9-H38 -59°; C13-C14-O15-C16 60°; C14-O15-C16-N17 -6°; hydrogen bond N11-H···N17 2.18 Å, 0.00
2: C1-C2-C4-C5 57°; C6-C7-C8-N9 58°; C7-C8-N9-H38 78°; C13-C14-O15-C16 -172°; C14-O15-C16-N17 2°, 0.72
3: C1-C2-C4-C5 57°; C6-C7-C8-N9 -180°; C7-C8-N9-H38 65°; C13-C14-O15-C16 59°; C14-O15-C16-N17 -4°; hydrogen bond N11-H···N17 2.20 Å, 0.78
4: C1-C2-C4-C5 57°; C6-C7-C8-N9 -67°; C7-C8-N9-H38 -70°; C13-C14-O15-C16 -172°; C14-O15-C16-N17 1°, 0.87
5: C1-C2-C4-C5 58°; C6-C7-C8-N9 59°; C7-C8-N9-H38 -72°; C13-C14-O15-C16 -173°; C14-O15-C16-N17 2°, 1.32

**CC(C)[C@@H]1CC[C@H](CN)CN[C@@H]2C[C@@H](Oc3nnc[nH]3)C[C@@H]21**

1: C1-C2-C4-C5 173°; C6-C7-C8-N9 -63°; C7-C8-N9-H38 73°; C13-C14-O15-C16 65°; C14-O15-C16-N17 2°, 0.00
2: C1-C2-C4-C5 171°; C6-C7-C8-N9 -62°; C7-C8-N9-H38 -60°; C13-C14-O15-C16 -169°; C14-O15-C16-N17 5°, 0.05
3: C1-C2-C4-C5 174°; C6-C7-C8-N9 169°; C7-C8-N9-H38 -56°; C13-C14-O15-C16 66°; C14-O15-C16-N17 -2°, 0.34
4: C1-C2-C4-C5 173°; C6-C7-C8-N9 171°; C7-C8-N9-H38 77°; C13-C14-O15-C16 66°; C14-O15-C16-N17 -1°, 0.35
5: C1-C2-C4-C5 -71°; C6-C7-C8-N9 65°; C7-C8-N9-H38 -62°; C13-C14-O15-C16 -74°; C14-O15-C16-N17 -1°, 1.10

**CC(C)[C@@H]1CC[C@](Cc2cnc3snnc3n2)(C(F)(F)F)C1**

1: C1-C2-C4-C5 177°; C6-C7-C8-C9 69°; C7-C8-C9-C10 96°; C6-C7-C18-F19 67°, 0.00
2: C1-C2-C4-C5 177°; C6-C7-C8-C9 68°; C7-C8-C9-C10 -95°; C6-C7-C18-F19 67°, 0.13
3: C1-C2-C4-C5 -59°; C6-C7-C8-C9 -178°; C7-C8-C9-C10 99°; C6-C7-C18-F19 -170°, 0.66
4: C1-C2-C4-C5 -60°; C6-C7-C8-C9 -55°; C7-C8-C9-C10 -98°; C6-C7-C18-F19 63°, 1.04
5: C1-C2-C4-C5 -62°; C6-C7-C8-C9 168°; C7-C8-C9-C10 99°; C6-C7-C18-F19 -174°, 1.11

**CC(C)[C@@H]1CC[C@@H](Cl)C[C@H]([C@@H](C)CCc2cn(C=O)nn2)C1**

1: C1-C2-C4-C5 51°; C9-C10-C11-C12 -56°; C10-C11-C13-C14 58°; C11-C13-C14-C15 55°; C13-C14-C15-C16 93°, 0.00
2: C1-C2-C4-C5 -170°; C9-C10-C11-C12 -57°; C10-C11-C13-C14 171°; C11-C13-C14-C15 -175°; C13-C14-C15-C16 3°, 1.52
3: C1-C2-C4-C5 -65°; C9-C10-C11-C12 -51°; C10-C11-C13-C14 72°; C11-C13-C14-C15 -95°; C13-C14-C15-C16 106°, 2.60
4: C1-C2-C4-C5 -166°; C9-C10-C11-C12 -57°; C10-C11-C13-C14 59°; C11-C13-C14-C15 174°; C13-C14-C15-C16 -113°, 2.70
5: C1-C2-C4-C5 -167°; C9-C10-C11-C12 70°; C10-C11-C13-C14 -179°; C11-C13-C14-C15 -175°; C13-C14-C15-C16 112°, 3.38

**CC(C)[C@@H]1CC[C@@H](Cl)C[C@H]([C@H](C)CCc2cn(C=O)nn2)C1**

1: C1-C2-C4-C5 64°; C9-C10-C11-C12 -65°; C10-C11-C13-C14 -41°; C11-C13-C14-C15 -51°; C13-C14-C15-C16 -32°, 0.00
2: C1-C2-C4-C5 64°; C9-C10-C11-C12 69°; C10-C11-C13-C14 -171°; C11-C13-C14-C15 173°; C13-C14-C15-C16 110°, 0.77
3: C1-C2-C4-C5 65°; C9-C10-C11-C12 69°; C10-C11-C13-C14 -171°; C11-C13-C14-C15 60°; C13-C14-C15-C16 82°, 0.83
4: C1-C2-C4-C5 77°; C9-C10-C11-C12 63°; C10-C11-C13-C14 -159°; C11-C13-C14-C15 62°; C13-C14-C15-C16 -124°, 0.83
5: C1-C2-C4-C5 179°; C9-C10-C11-C12 -168°; C10-C11-C13-C14 68°; C11-C13-C14-C15 -179°; C13-C14-C15-C16 101°, 1.92

**CC(C)[C@@H]1CC[C@@H](Cl)CC[C@H]2N[C@H]21**

1: C1-C2-C4-C5 -73°, 0.00
2: C1-C2-C4-C5 62°, 0.37
3: C1-C2-C4-C5 -54°, 0.76
4: C1-C2-C4-C5 -178°, 3.41
5: C1-C2-C4-C5 63°, 4.16